Calculated reaction thermochemistry (isolated molecules, 298.15 K, ±3 kJ/mol)

| reaction | ΔH (kJ/mol) |
| --- | --- |
| C=Cc1cccc(NCCc2ccccc2)c1 + hydrogen bromide, Br = CC(Br)c1cccc(NCCc2ccccc2)c1 | -69 |
| C=Cc1cccc(NCCc2ccccc2)c1 + chlorine, ClCl = C=Cc1cccc(NC(Cl)Cc2ccccc2)c1 + hydrogen chloride, Cl | -137 |
| C=Cc1cccc(NCCc2ccccc2)c1 + 1,3-butadiene, C=CC=C = C1=CCC(c2cccc(NCCc3ccccc3)c2)CC1 | -158 |
| C=Cc1cccc(NCCc2ccccc2)c1 + chlorine, ClCl = C=Cc1cc(Cl)cc(NCCc2ccccc2)c1 + hydrogen chloride, Cl | -125 |
| C=Cc1cccc(NCCc2ccccc2)c1 + hydrogen chloride, Cl = CC(Cl)c1cccc(NCCc2ccccc2)c1 | -62 |
| C=Cc1cccc(NCCc2ccccc2)c1 + hydrogen bromide, Br = BrCCc1cccc(NCCc2ccccc2)c1 | -64 |
| C=Cc1cccc(NCCc2ccccc2)c1 + nitric acid, O[N+](=O)[O-] = C=Cc1cc(NCCc2ccccc2)ccc1[N+](=O)[O-] + water, O | -120 |
| C=Cc1cccc(NCCc2ccccc2)c1 + methane, C = C=Cc1cccc(NCC)c1 + toluene, Cc1ccccc1 | 18 |
| C=Cc1cccc(NCCl)c1 + hydrogen bromide, Br = CC(Br)c1cccc(NCCl)c1 | -70 |
| C=Cc1cccc(NCCl)c1 + hydrogen, [H][H] = CCc1cccc(NCCl)c1 | -118 |
| C=Cc1cccc(NCCl)c1 + bromine, BrBr = ClCNc1cccc(C(Br)CBr)c1 | -111 |
| C=Cc1cccc(NCCl)c1 + chlorine, ClCl = C=Cc1cccc(NC(Cl)Cl)c1 + hydrogen chloride, Cl | -106 |
| C=Cc1cccc(NCCl)c1 + water, O = OCCc1cccc(NCCl)c1 | -26 |
| C=Cc1cccc(NCCl)c1 + methane, C = ethylene, C=C + Cc1cccc(NCCl)c1 | 29 |
| C=Cc1cccc(NCCl)c1 + hydrogen chloride, Cl = CC(Cl)c1cccc(NCCl)c1 | -61 |
| C=Cc1cccc(NCCl)c1 + nitric acid, O[N+](=O)[O-] = C=Cc1cc(NCCl)ccc1[N+](=O)[O-] + water, O | -116 |
| C=Cc1cccc(NCF)c1 + methane, C = ethylene, C=C + Cc1cccc(NCF)c1 | 29 |
| C=Cc1cccc(NCF)c1 + bromine, BrBr = FCNc1cccc(C(Br)CBr)c1 | -111 |
| C=Cc1cccc(NCF)c1 + hydrogen chloride, Cl = FCNc1cccc(CCCl)c1 | -52 |
| C=Cc1cccc(NCF)c1 + hydrogen bromide, Br = FCNc1cccc(CCBr)c1 | -63 |
| C=Cc1cccc(NCF)c1 + chlorine, ClCl = C=Cc1cc(Cl)cc(NCF)c1 + hydrogen chloride, Cl | -123 |
| C=Cc1cccc(NCF)c1 + nitric acid, O[N+](=O)[O-] = C=Cc1cc(NCF)ccc1[N+](=O)[O-] + water, O | -116 |
| C=Cc1cccc(NCF)c1 + chlorine, ClCl = C=Cc1cccc(NCF)c1Cl + hydrogen chloride, Cl | -123 |
| C=Cc1cccc(NCF)c1 + hydrogen bromide, Br = CC(Br)c1cccc(NCF)c1 | -70 |
| C=Cc1cccc(NCN(C)C)c1 + hydrogen chloride, Cl = CN(C)CNc1cccc(CCCl)c1 | -55 |
| C=Cc1cccc(NCN(C)C)c1 + chlorine, ClCl = C=Cc1cccc(NCN(C)CCl)c1 + hydrogen chloride, Cl | -140 |
| C=Cc1cccc(NCN(C)C)c1 + water, O = CC(O)c1cccc(NCN(C)C)c1 | -43 |
| C=Cc1cccc(NCN(C)C)c1 + hydrogen, [H][H] = CCc1cccc(NCN(C)C)c1 | -119 |
| C=Cc1cccc(NCN(C)C)c1 + chlorine, ClCl = C=Cc1cc(NCN(C)C)ccc1Cl + hydrogen chloride, Cl | -120 |
| C=Cc1cccc(NCN(C)C)c1 + water, O = CN(C)CNc1cccc(CCO)c1 | -32 |
| C=Cc1cccc(NCN(C)C)c1 + hydrogen chloride, Cl = CC(Cl)c1cccc(NCN(C)C)c1 | -62 |
| C=Cc1cccc(NCN(C)C)c1 + methane, C = ethylene, C=C + Cc1cccc(NCN(C)C)c1 | 29 |
| C=Cc1cccc(NCNC(C)=O)c1 + hydrogen chloride, Cl = CC(=O)NCNc1cccc(CCCl)c1 | -60 |
| C=Cc1cccc(NCNC(C)=O)c1 + chlorine, ClCl = C=Cc1cccc(NC(Cl)NC(C)=O)c1 + hydrogen chloride, Cl | -124 |
| C=Cc1cccc(NCNC(C)=O)c1 + hydrogen bromide, Br = CC(=O)NCNc1cccc(CCBr)c1 | -58 |
| C=Cc1cccc(NCNC(C)=O)c1 + chlorine, ClCl = C=Cc1cc(Cl)cc(NCNC(C)=O)c1 + hydrogen chloride, Cl | -125 |
| C=Cc1cccc(NCNC(C)=O)c1 + water, O = C=Cc1cccc(NCN)c1 + acetic acid, CC(=O)O | 26 |
| C=Cc1cccc(NCNC(C)=O)c1 + water, O = CC(=O)NCNc1cccc(CCO)c1 | -26 |
| C=Cc1cccc(NCNC(C)=O)c1 + bromine, BrBr = CC(=O)NCNc1cccc(C(Br)CBr)c1 | -117 |
| C=Cc1cccc(NCNC(C)=O)c1 + nitric acid, O[N+](=O)[O-] = C=Cc1cc(NCNC(C)=O)cc([N+](=O)[O-])c1 + water, O | -131 |
| C=Cc1cccc(NCO)c1 + hydrogen chloride, Cl = CC(Cl)c1cccc(NCO)c1 | -60 |
| C=Cc1cccc(NCO)c1 + nitric acid, O[N+](=O)[O-] = C=Cc1ccc([N+](=O)[O-])c(NCO)c1 + water, O | -137 |
| C=Cc1cccc(NCO)c1 + hydrogen chloride, Cl = OCNc1cccc(CCCl)c1 | -55 |
| C=Cc1cccc(NCO)c1 + chlorine, ClCl = C=Cc1cc(Cl)cc(NCO)c1 + hydrogen chloride, Cl | -124 |
| C=Cc1cccc(NCO)c1 + 1,3-butadiene, C=CC=C = OCNc1cccc(C2CC=CCC2)c1 | -157 |
| C=Cc1cccc(NCO)c1 + water, O = CC(O)c1cccc(NCO)c1 | -42 |
| C=Cc1cccc(NCO)c1 + hydrogen bromide, Br = CC(Br)c1cccc(NCO)c1 | -71 |
| C=Cc1cccc(NCO)c1 + chlorine, ClCl = C=Cc1cccc(NC(O)Cl)c1 + hydrogen chloride, Cl | -138 |
| C=Cc1cccc(NCS)c1 + hydrogen bromide, Br = SCNc1cccc(CCBr)c1 | -63 |
| C=Cc1cccc(NCS)c1 + nitric acid, O[N+](=O)[O-] = C=Cc1ccc([N+](=O)[O-])c(NCS)c1 + water, O | -132 |
| C=Cc1cccc(NCS)c1 + hydrogen bromide, Br = CC(Br)c1cccc(NCS)c1 | -69 |
| C=Cc1cccc(NCS)c1 + water, O = CC(O)c1cccc(NCS)c1 | -36 |
| C=Cc1cccc(NCS)c1 + chlorine, ClCl = C=Cc1ccc(Cl)c(NCS)c1 + hydrogen chloride, Cl | -124 |
| C=Cc1cccc(NCS)c1 + hydrogen chloride, Cl = SCNc1cccc(CCCl)c1 | -54 |
| C=Cc1cccc(NCS)c1 + 1,3-butadiene, C=CC=C = SCNc1cccc(C2CC=CCC2)c1 | -157 |
| C=Cc1cccc(NCS)c1 + hydrogen, [H][H] = CCc1cccc(NCS)c1 | -118 |
| C=Cc1cccc(NCSC)c1 + hydrogen chloride, Cl = CSCNc1cccc(C(C)Cl)c1 | -60 |
| C=Cc1cccc(NCSC)c1 + hydrogen bromide, Br = CSCNc1cccc(C(C)Br)c1 | -69 |
| C=Cc1cccc(NCSC)c1 + chlorine, ClCl = C=Cc1cccc(NCSCCl)c1 + hydrogen chloride, Cl | -118 |
| C=Cc1cccc(NCSC)c1 + hydrogen, [H][H] = CCc1cccc(NCSC)c1 | -116 |
| C=Cc1cccc(NCSC)c1 + hydrogen bromide, Br = CSCNc1cccc(CCBr)c1 | -63 |
| C=Cc1cccc(NCSC)c1 + nitric acid, O[N+](=O)[O-] = C=Cc1ccc([N+](=O)[O-])c(NCSC)c1 + water, O | -140 |
| C=Cc1cccc(NCSC)c1 + methane, C = ethylene, C=C + CSCNc1cccc(C)c1 | 29 |
| C=Cc1cccc(NCSC)c1 + water, O = CSCNc1cccc(CCO)c1 | -31 |
| CC(=O)CNc1cccc(-c2ccccc2)c1 + chlorine, ClCl = CC(=O)CNc1ccc(Cl)c(-c2ccccc2)c1 + hydrogen chloride, Cl | -115 |
| CC(=O)CNc1cccc(-c2ccccc2)c1 + nitric acid, O[N+](=O)[O-] = CC(=O)CNc1cc(-c2ccccc2)ccc1[N+](=O)[O-] + water, O | -133 |
| CC(=O)CNc1cccc(-c2ccccc2)c1 + methylamine, CN = CN=C(C)CNc1cccc(-c2ccccc2)c1 + water, O | -5 |
| CC(=O)CNc1cccc(-c2ccccc2)c1 + hydroxylamine, NO = CC(CNc1cccc(-c2ccccc2)c1)=NO + water, O | -41 |
| CC(=O)CNc1cccc(-c2ccccc2)c1 + hydrogen, [H][H] = CC(O)CNc1cccc(-c2ccccc2)c1 | -58 |
| CC(=O)CNc1cccc(-c2ccccc2)c1 + chlorine, ClCl = O=C(CCl)CNc1cccc(-c2ccccc2)c1 + hydrogen chloride, Cl | -98 |
| CC(=O)CNc1cccc(-c2ccccc2)c1 + hydrogen cyanide, C#N = CC(O)(C#N)CNc1cccc(-c2ccccc2)c1 | -46 |
| CC(=O)CNc1cccc(-c2ccccc2)c1 + water, O = CC(O)(O)CNc1cccc(-c2ccccc2)c1 | -28 |
| CC(=O)CNc1cccc(Br)c1 + methylamine, CN = CN=C(C)CNc1cccc(Br)c1 + water, O | -5 |
| CC(=O)CNc1cccc(Br)c1 + methanol, CO = COC(C)(O)CNc1cccc(Br)c1 | -42 |
| CC(=O)CNc1cccc(Br)c1 + nitric acid, O[N+](=O)[O-] = CC(=O)CNc1cc(Br)ccc1[N+](=O)[O-] + water, O | -128 |
| CC(=O)CNc1cccc(Br)c1 + hydrogen chloride, Cl = CC(=O)CNc1cccc(Cl)c1 + hydrogen bromide, Br | 5 |
| CC(=O)CNc1cccc(Br)c1 + chlorine, ClCl = O=C(CCl)CNc1cccc(Br)c1 + hydrogen chloride, Cl | -101 |
| CC(=O)CNc1cccc(Br)c1 + nitric acid, O[N+](=O)[O-] = CC(=O)CNc1ccc([N+](=O)[O-])c(Br)c1 + water, O | -105 |
| CC(=O)CNc1cccc(Br)c1 + hydrogen, [H][H] = CC(O)CNc1cccc(Br)c1 | -58 |
| CC(=O)CNc1cccc(Br)c1 + hydrogen cyanide, C#N = CC(O)(C#N)CNc1cccc(Br)c1 | -44 |
| CC(=O)CNc1cccc(C#N)c1 + methane, C = hydrogen cyanide, C#N + CC(=O)CNc1cccc(C)c1 | 41 |
| CC(=O)CNc1cccc(C#N)c1 + chlorine, ClCl = CC(=O)C(Cl)Nc1cccc(C#N)c1 + hydrogen chloride, Cl | -130 |
| CC(=O)CNc1cccc(C#N)c1 + water, O = CC(=O)CNc1cccc(C(N)=O)c1 | -74 |
| CC(=O)CNc1cccc(C#N)c1 + water, O = CC(O)(O)CNc1cccc(C#N)c1 | -27 |
| CC(=O)CNc1cccc(C#N)c1 + hydroxylamine, NO = CC(CNc1cccc(C#N)c1)=NO + water, O | -38 |
| CC(=O)CNc1cccc(C#N)c1 + chlorine, ClCl = CC(=O)CNc1cccc(C#N)c1Cl + hydrogen chloride, Cl | -116 |
| CC(=O)CNc1cccc(C#N)c1 + chlorine, ClCl = N#Cc1cccc(NCC(=O)CCl)c1 + hydrogen chloride, Cl | -101 |
| CC(=O)CNc1cccc(C#N)c1 + nitric acid, O[N+](=O)[O-] = CC(=O)CNc1cc(C#N)ccc1[N+](=O)[O-] + water, O | -121 |
| CC(=O)CNc1cccc(C(=O)O)c1 + nitric acid, O[N+](=O)[O-] = CC(=O)CNc1cccc(C(=O)O)c1[N+](=O)[O-] + water, O | -94 |
| CC(=O)CNc1cccc(C(=O)O)c1 + hydrogen cyanide, C#N = CC(O)(C#N)CNc1cccc(C(=O)O)c1 | -45 |
| CC(=O)CNc1cccc(C(=O)O)c1 + water, O = CC(O)(O)CNc1cccc(C(=O)O)c1 | -27 |
| CC(=O)CNc1cccc(C(=O)O)c1 + chlorine, ClCl = O=C(CCl)CNc1cccc(C(=O)O)c1 + hydrogen chloride, Cl | -101 |
| CC(=O)CNc1cccc(C(=O)O)c1 + hydrogen, [H][H] = CC(O)CNc1cccc(C(=O)O)c1 | -57 |
| CC(=O)CNc1cccc(C(=O)O)c1 + chlorine, ClCl = CC(=O)CNc1cc(Cl)cc(C(=O)O)c1 + hydrogen chloride, Cl | -122 |
| CC(=O)CNc1cccc(C(=O)O)c1 + chlorine, ClCl = CC(=O)CNc1cc(C(=O)O)ccc1Cl + hydrogen chloride, Cl | -126 |
| CC(=O)CNc1cccc(C(=O)O)c1 = CC(=O)CNc1ccccc1 + carbon dioxide, O=C=O | -13 |